Bond dissociation enthalpy by substituent (calculated, isolated molecules, 298.15 K, ±0.6 kcal/mol)

| substituent | molecule | product | bond dissociation enthalpy (kcal/mol) |
| --- | --- | --- | --- |
| 4-nitrophenyl | O=C(CCO)Cc1ccc([N+](=O)[O-])cc1 | O=C([CH]c1ccc([N+](=O)[O-])cc1)CCO + [H] | 84.0 |
| cyano | N#CCC(=O)CCO | N#C[CH]C(=O)CCO + [H] | 89.3 |
| formyl | O=CCC(=O)CCO | O=C[CH]C(=O)CCO + [H] | 90.0 |
| methyl | CCC(=O)CCO | C[CH]C(=O)CCO + [H] | 91.2 |
| acetoxy | CC(=O)OCC(=O)CCO | CC(=O)O[CH]C(=O)CCO + [H] | 91.6 |
| ethyl | CCCC(=O)CCO | CC[CH]C(=O)CCO + [H] | 91.8 |
| peroxycarboxy | O=C(CCO)CC(=O)OO | O=C([CH]C(=O)OO)CCO + [H] | 92.8 |
| silyl | O=C(C[SiH3])CCO | O=C([CH][SiH3])CCO + [H] | 94.6 |
| methylsulfinyl | CS(=O)CC(=O)CCO | CS(=O)[CH]C(=O)CCO + [H] | 95.6 |
| difluoromethyl | O=C(CCO)CC(F)F | O=C([CH]C(F)F)CCO + [H] | 96.2 |
| H | CC(=O)CCO | [CH2]C(=O)CCO + [H] | 96.4 |
| trifluoromethyl | O=C(CCO)CC(F)(F)F | O=C([CH]C(F)(F)F)CCO + [H] | 97.9 |

| substituent | molecule | product | bond dissociation enthalpy (kcal/mol) |
| --- | --- | --- | --- |
| methoxycarbonyl | COC(=O)CNc1cccc(C(C)C)c1 | COC(=O)[CH]Nc1cccc(C(C)C)c1 + [H] | 78.8 |
| ethynyl | C#CCNc1cccc(C(C)C)c1 | C#C[CH]Nc1cccc(C(C)C)c1 + [H] | 79.7 |
| phenyl | CC(C)c1cccc(NCc2ccccc2)c1 | CC(C)c1cccc(N[CH]c2ccccc2)c1 + [H] | 80.6 |
| cyano | CC(C)c1cccc(NCC#N)c1 | CC(C)c1cccc(N[CH]C#N)c1 + [H] | 81.6 |
| methylsulfonyl | CC(C)c1cccc(NCS(C)(=O)=O)c1 | CC(C)c1cccc(N[CH]S(C)(=O)=O)c1 + [H] | 87.8 |
| mercapto | CC(C)c1cccc(NCS)c1 | CC(C)c1cccc(N[CH]S)c1 + [H] | 89.0 |
| dimethylamino | CC(C)c1cccc(NCN(C)C)c1 | CC(C)c1cccc(N[CH]N(C)C)c1 + [H] | 91.0 |
| isopropyl | CC(C)CNc1cccc(C(C)C)c1 | CC(C)[CH]Nc1cccc(C(C)C)c1 + [H] | 91.2 |
| acetamido | CC(=O)NCNc1cccc(C(C)C)c1 | CC(=O)N[CH]Nc1cccc(C(C)C)c1 + [H] | 93.6 |
| methoxy | COCNc1cccc(C(C)C)c1 | CO[CH]Nc1cccc(C(C)C)c1 + [H] | 93.7 |
| chloro | CC(C)c1cccc(NCCl)c1 | CC(C)c1cccc(N[CH]Cl)c1 + [H] | 95.0 |
| bromo | CC(C)c1cccc(NCBr)c1 | CC(C)c1cccc(N[CH]Br)c1 + [H] | 96.4 |

| substituent | molecule | product | bond dissociation enthalpy (kcal/mol) |
| --- | --- | --- | --- |
| 4-cyanophenyl | N#CCC(c1ccccc1)c1ccc(C#N)cc1 | N#CCC(c1[c]cccc1)c1ccc(C#N)cc1 + [H] | 111.5 |
| benzyl | N#CCC(Cc1ccccc1)c1ccccc1 | N#CCC(Cc1ccccc1)c1[c]cccc1 + [H] | 111.9 |
| methyl | CC(CC#N)c1ccccc1 | CC(CC#N)c1[c]cccc1 + [H] | 111.9 |
| H | N#CCCc1ccccc1 | N#CCCc1[c]cccc1 + [H] | 112.5 |
| mercapto | N#CCC(S)c1ccccc1 | N#CCC(S)c1[c]cccc1 + [H] | 112.5 |
| 2-hydroxyethyl | N#CCC(CCO)c1ccccc1 | N#CCC(CCO)c1[c]cccc1 + [H] | 112.7 |
| difluoromethyl | N#CCC(c1ccccc1)C(F)F | N#CCC(c1[c]cccc1)C(F)F + [H] | 113.0 |
| methoxy | COC(CC#N)c1ccccc1 | COC(CC#N)c1[c]cccc1 + [H] | 113.1 |